Calculated tautomeric equilibria (isolated molecules, 298.15 K, ±0.6 kcal/mol)

tautomer A: tautomer B; ΔH (A to B) (kcal/mol); ΔG (A to B) (kcal/mol)
- OC(C=CCF)=CCl: O=C(C=CCF)CCl; -4.1; -4.8
- CN(C)c1cc(=O)cn[nH]1: CN(C)c1cc(O)cnn1; -0.1; -0.1
- CN(C)C1=NN=CC(=O)C1: CN(C)c1cc(O)cnn1; -13.1; -12.4
- N=C1C=CC(=C2C=C(CN)N=N2)CC1: NCc1cc(-c2ccc(N)cc2)n[nH]1; -45.9; -45.7
- N=C1C=CC(c2cc(CN)n[nH]2)=CC1: NCc1cc(-c2ccc(N)cc2)n[nH]1; -28.6; -27.8
- N=C1C=CC(c2cc(CN)[nH]n2)=CC1: NCc1cc(-c2ccc(N)cc2)n[nH]1; -27.2; -26.7
- NCC1=CC(=C2C=CC(N)=CC2)N=N1: NCc1cc(-c2ccc(N)cc2)n[nH]1; -47.7; -47.0